**Heats of reaction, calculated (gas phase, 298.15 K, machine-learned potential, ±0.6 kcal/mol)**

| reaction | type | heat of reaction (kcal/mol) | Gibbs energy of reaction (kcal/mol) |
| --- | --- | --- | --- |
| CCCNC=CB(O)O -> C=CCNC=CB(O)O + [H][H] | reverse of the hydrogenation of the C=C bond | 30.4 | 21.9 |